Bonds broken and formed, computed (gas phase, 298.15 K, bond dissociation enthalpies in kJ/mol, ±2 kJ/mol)

COCc1cccc(C)c1 + S (hydrogen sulfide) → COCc1cccc(CS)c1 + [H][H] (hydrogen); broken C-H in COCc1cccc(C)c1 374.2, S-H in S (hydrogen sulfide) 380.5; formed C-S in COCc1cccc(CS)c1 260.7, H-H in [H][H] (hydrogen) 435.4; ΔH 754.7 - 696.1 = 58.6 kJ/mol